Vibrations (calculated, isolated molecules, harmonic)

**ONc1cccc2[nH]nnc12, C6H6N4O**

Vibrational wavenumbers, cm⁻¹: 98, 163, 205, 238, 280, 337, 361, 484, 488, 511, 552, 604, 653, 699, 705, 753, 799, 834, 874, 888, 976, 1007, 1022, 1054, 1078, 1126, 1183, 1255, 1285, 1313, 1348, 1396, 1401, 1426, 1465, 1505, 1558, 1656, 1673, 3192, 3218, 3230, 3527, 3681, 3823
Zero-point energy: 79.9 kcal/mol
Entropy at 298.15 K (vibrations below 60 cm^-1 counted as 60): 377.5 J/(mol K)
Rotational constants (GHz): 1.985, 1.016, 0.677

**ONc1cccc2ccc(CSc3nnn[nH]3)cc12, C12H11N5OS**

Vibrational wavenumbers, cm⁻¹: 8, 24, 57, 68, 102, 111, 147, 186, 201, 225, 272, 300, 304, 331, 354, 373, 430, 459, 472, 499, 519, 541, 561, 569, 626, 655, 708, 716, 727, 731, 737, 760, 795, 832, 846, 869, 899, 909, 927, 950, 975, 986, 998, 1039, 1058, 1062, 1085, 1089, 1102, 1164, 1170, 1189, 1233, 1234, 1250, 1269, 1281, 1304, 1325, 1371, 1392, 1404, 1415, 1423, 1462, 1481, 1485, 1509, 1514, 1556, 1631, 1648, 1679, 3074, 3143, 3168, 3181, 3187, 3199, 3206, 3234, 3492, 3667, 3826
Zero-point energy: 141.5 kcal/mol
Entropy at 298.15 K (vibrations below 60 cm^-1 counted as 60): 534.6 J/(mol K)
Rotational constants (GHz): 0.514, 0.258, 0.195

**ONc1cccc2cccc(/N=C\c3ccc4c(c3)CCS4)c12, C19H16N2OS**

Vibrational wavenumbers, cm⁻¹: 22, 23, 31, 69, 88, 125, 155, 156, 180, 182, 221, 247, 266, 299, 311, 342, 363, 418, 431, 450, 463, 476, 477, 504, 512, 536, 554, 583, 593, 608, 650, 662, 677, 690, 695, 727, 740, 759, 777, 792, 801, 804, 834, 855, 871, 876, 900, 911, 913, 950, 958, 976, 979, 986, 1002, 1011, 1012, 1032, 1067, 1075, 1110, 1140, 1151, 1159, 1177, 1184, 1194, 1196, 1231, 1244, 1256, 1288, 1290, 1305, 1320, 1336, 1345, 1380, 1404, 1421, 1442, 1465, 1468, 1476, 1492, 1493, 1504, 1537, 1556, 1605, 1624, 1634, 1643, 1665, 1685, 3033, 3066, 3100, 3108, 3140, 3172, 3174, 3179, 3182, 3189, 3199, 3201, 3203, 3204, 3534, 3565
Zero-point energy: 193.5 kcal/mol
Entropy at 298.15 K (vibrations below 60 cm^-1 counted as 60): 574.7 J/(mol K)
Rotational constants (GHz): 0.418, 0.156, 0.138